Computed positions (Å), relaxed molecules. Atoms in the order of the SMILES, hydrogens last

O1: at (0.46, 2.48, 0.74)
C2: at (0.13, 1.36, 0.40)
C3: at (-0.36, 1.01, -0.98)
C4: at (-0.61, 2.22, -1.85)
C5: at (-1.27, 2.00, -3.23)
C6: at (-2.06, 3.31, -3.01)
C7: at (-1.79, 3.16, -1.49)
C8: at (0.25, 0.23, 1.42)
O9: at (0.65, 0.72, 2.64)
O10: at (1.18, -0.67, 0.84)
C11: at (1.24, -1.93, 1.37)
C12: at (1.91, -2.88, 0.59)
C13: at (2.01, -4.18, 1.03)
C14: at (1.45, -4.56, 2.25)
C15: at (0.80, -3.61, 3.02)
C16: at (0.69, -2.29, 2.59)
H17: at (0.38, 0.35, -1.42)
H18: at (-1.27, 0.41, -0.87)
H19: at (0.30, 2.80, -1.95)
H20: at (-0.62, 1.93, -4.10)
H21: at (-1.93, 1.14, -3.20)
H22: at (-1.53, 4.17, -3.42)
H23: at (-3.09, 3.34, -3.34)
H24: at (-1.56, 4.06, -0.91)
H25: at (-2.59, 2.61, -1.00)
H26: at (-0.71, -0.29, 1.54)
H27: at (0.97, 1.62, 2.48)
H28: at (2.33, -2.57, -0.36)
H29: at (2.52, -4.91, 0.42)
H30: at (1.53, -5.58, 2.59)
H31: at (0.37, -3.89, 3.97)
H32: at (0.22, -1.55, 3.22)

Bonds of each atom but hydrogen, with their lengths:
O1: C2 1.22
C2: O1 1.22, C3 1.51, C8 1.53
C3: C2 1.51, C4 1.51, H17 1.08, H18 1.10
C4: C3 1.51, C5 1.55, C7 1.55, H19 1.08
C5: C4 1.55, C6 1.55, H20 1.09, H21 1.08
C6: C5 1.55, C7 1.55, H22 1.09, H23 1.08
C7: C4 1.55, C6 1.55, H24 1.10, H25 1.09
C8: C2 1.53, O9 1.37, O10 1.42, H26 1.10
O9: C8 1.37, H27 0.97
O10: C8 1.42, C11 1.37
C11: O10 1.37, C12 1.40, C16 1.39
C12: C11 1.40, C13 1.38, H28 1.08
C13: C12 1.38, C14 1.40, H29 1.08
C14: C13 1.40, C15 1.38, H30 1.08
C15: C14 1.38, C16 1.39, H31 1.08
C16: C11 1.39, C15 1.39, H32 1.08

Double bond: O1=C2
Aromatic bonds: C11:C12, C11:C16, C12:C13, C13:C14, C14:C15, C15:C16

C8 [C@H]: H26, O9, O10 anticlockwise seen from C2

SMILES: O=C(CC1CCC1)[C@H](O)Oc1ccccc1

---

C1: at (-1.10, 0.34, -1.16)
C2: at (0.11, -0.23, -0.50)
C3: at (1.33, -0.38, -1.04)
C4: at (1.61, 0.04, -2.38)
N5: at (1.83, 0.39, -3.46)
S6: at (-0.09, -0.86, 1.15)
C7: at (-0.33, 0.59, 2.12)
O8: at (-1.30, -1.62, 1.16)
O9: at (1.15, -1.46, 1.56)
H10: at (-0.87, 0.63, -2.18)
H11: at (-1.45, 1.22, -0.62)
H12: at (-1.90, -0.39, -1.15)
H13: at (2.13, -0.84, -0.47)
H14: at (-0.45, 0.24, 3.14)
H15: at (0.55, 1.23, 2.04)
H16: at (-1.23, 1.10, 1.79)

Bonds of each atom but hydrogen, with their lengths:
C1: C2 1.49, H10 1.09, H11 1.09, H12 1.08
C2: C1 1.49, C3 1.34, S6 1.78
C3: C2 1.34, C4 1.43, H13 1.08
C4: C3 1.43, N5 1.16
N5: C4 1.16
S6: C2 1.78, C7 1.76, O8 1.43, O9 1.44
C7: S6 1.76, H14 1.09, H15 1.09, H16 1.09
O8: S6 1.43
O9: S6 1.44

Double bonds: C2=C3, S6=O8, S6=O9
Triple bond: C4#N5

C2=C3 E: S6 and C4 on opposite sides

SMILES: C/C(=C\C#N)S(C)(=O)=O

---

C1: at (-2.35, -0.55, -0.50)
S2: at (-1.28, 0.42, 0.56)
O3: at (-1.05, 1.72, -0.13)
C4: at (0.22, -0.54, 0.21)
C5: at (1.09, -0.02, -0.92)
C6: at (1.50, 0.15, 0.29)
N7: at (2.49, 0.70, 1.16)
O8: at (2.24, 0.65, 2.36)
O9: at (3.49, 1.16, 0.65)
H10: at (-3.33, -0.09, -0.48)
H11: at (-1.94, -0.54, -1.52)
H12: at (-2.40, -1.57, -0.12)
H13: at (0.12, -1.61, 0.42)
H14: at (1.19, 0.12, -1.98)

Bonds of each atom but hydrogen, with their lengths:
C1: S2 1.79, H10 1.08, H11 1.10, H12 1.09
S2: C1 1.79, O3 1.49, C4 1.81
O3: S2 1.49
C4: S2 1.81, C5 1.52, C6 1.46, H13 1.09
C5: C4 1.52, C6 1.29, H14 1.07
C6: C4 1.46, C5 1.29, N7 1.43
N7: C6 1.43, O8 1.23, O9 1.21
O8: N7 1.23
O9: N7 1.21

Double bonds: S2=O3, C5=C6, N7=O8

SMILES: C[S@](=O)[C@H]1C=C1[N+](=O)[O-]